# Enthalpies of isomers, calculated (gas phase, 298.15 K, ±0.01 eV)

## C8H10F2

isomer	ΔH relative to the lowest isomer listed (eV)
C#CC[C@H]1CC[C@@H]1C(F)F	0.000
C#CC[C@H]1CC[C@H]1C(F)F	0.096

## C11H11NO3

isomer	ΔH relative to the lowest isomer listed (eV)
O=CCC(=O)O/N=C/Cc1ccccc1	0.000
O=CCC(=O)O/N=C\Cc1ccccc1	0.054